Conformers, calculated (gas phase, atoms numbered as in the SMILES, hydrogens last, from a machine-learned potential, ±0.1 kcal/mol)

NC(=O)[C@@H]1C[C@@H](CSc2cnoc2)[C@@H]2SCCC[C@H]21

conformer	shape	relative energy (kcal/mol)
1	H20-N1-C2-O3 -6°; N1-C2-C4-C5 -155°; C5-C6-C7-S8 -59°; C6-C7-S8-C9 -60°; C7-S8-C9-C10 78°; C6 on C14 equatorial; C4 on C19 equatorial	0.00
2	H20-N1-C2-O3 -4°; N1-C2-C4-C5 -139°; C5-C6-C7-S8 58°; C6-C7-S8-C9 82°; C7-S8-C9-C10 56°; C6 on C14 equatorial; C4 on C19 equatorial	0.48
3	H20-N1-C2-O3 -174°; N1-C2-C4-C5 -143°; C5-C6-C7-S8 -60°; C6-C7-S8-C9 -64°; C7-S8-C9-C10 87°; C6 on C14 equatorial; C4 on C19 equatorial	0.61
4	H20-N1-C2-O3 -171°; N1-C2-C4-C5 -139°; C5-C6-C7-S8 -74°; C6-C7-S8-C9 75°; C7-S8-C9-C10 71°; C6 on C14 equatorial; C4 on C19 equatorial	1.14
5	H20-N1-C2-O3 -5°; N1-C2-C4-C5 -137°; C5-C6-C7-S8 -65°; C6-C7-S8-C9 176°; C7-S8-C9-C10 -80°; C6 on C14 equatorial; C4 on C19 equatorial	1.80

O=C(Nc1cn[nH]n1)N[C@@H]1CCC[C@H](Cl)C1

conformer	shape	relative energy (kcal/mol)
1	O1-C2-N3-C4 -176°; C2-N3-C4-C5 177°; O1-C2-N9-C10 5°; C2-N9-C10-C11 -154°; N9 on C10 equatorial; Cl15 on C14 equatorial; hydrogen bond N9-H···N8 1.99 Å	0.00
2	O1-C2-N3-C4 -4°; C2-N3-C4-C5 6°; O1-C2-N9-C10 -11°; C2-N9-C10-C11 -76°; N9 on C10 equatorial; Cl15 on C14 equatorial	1.31
3	O1-C2-N3-C4 4°; C2-N3-C4-C5 -9°; O1-C2-N9-C10 11°; C2-N9-C10-C11 -161°; N9 on C10 equatorial; Cl15 on C14 equatorial	1.39
4	O1-C2-N3-C4 180°; C2-N3-C4-C5 179°; O1-C2-N9-C10 0°; C2-N9-C10-C11 63°; N9 on C10 equatorial; Cl15 on C14 equatorial; hydrogen bond N9-H···N8 1.97 Å	1.47
5	O1-C2-N3-C4 1°; C2-N3-C4-C5 -6°; O1-C2-N9-C10 13°; C2-N9-C10-C11 -161°; N9 on C10 axial; Cl15 on C14 axial	1.94

O=S(=O)(Nc1cnnc(Cl)n1)c1[nH]nc2ccccc12

conformer	shape	relative energy (kcal/mol)
1	O1-S2-N4-C5 -179°; S2-N4-C5-C6 -174°; O1-S2-C12-N13 -163°	0.00
2	O1-S2-N4-C5 -178°; S2-N4-C5-C6 -44°; O1-S2-C12-N13 14°	0.38
3	O1-S2-N4-C5 -179°; S2-N4-C5-C6 44°; O1-S2-C12-N13 -11°	0.39
4	O1-S2-N4-C5 178°; S2-N4-C5-C6 -172°; O1-S2-C12-N13 20°	1.60

NC(=O)c1cccc(NCC2CC2)c1

conformer	shape	relative energy (kcal/mol)
1	H15-N1-C2-O3 -160°; N1-C2-C4-C5 18°; C7-C8-N9-C10 -165°; C8-N9-C10-C11 175°; N9-C10-C11-C12 -81°	0.00
2	H15-N1-C2-O3 160°; N1-C2-C4-C5 -19°; C7-C8-N9-C10 -19°; C8-N9-C10-C11 -173°; N9-C10-C11-C12 82°	0.03
3	H15-N1-C2-O3 -9°; N1-C2-C4-C5 17°; C7-C8-N9-C10 -160°; C8-N9-C10-C11 66°; N9-C10-C11-C12 152°	0.63
4	H15-N1-C2-O3 -10°; N1-C2-C4-C5 20°; C7-C8-N9-C10 25°; C8-N9-C10-C11 65°; N9-C10-C11-C12 153°	0.70
5	H15-N1-C2-O3 158°; N1-C2-C4-C5 159°; C7-C8-N9-C10 18°; C8-N9-C10-C11 174°; N9-C10-C11-C12 -151°	0.70